A relaxed molecule, calculated positions (Å). Atoms in the order of the SMILES, hydrogens last

CO/C(CC1CC1)=N\COC(C)=O

Angles: C1–O2–C3 119°, O2–C3–C4 119°, O2–C3–N8 120°, C4–C3–N8 122°, C3–C4–C5 113°, C4–C5–C6 119°, C4–C5–C7 119°, C6–C5–C7 60°, C5–C6–C7 60°, C5–C7–C6 60°, C3–N8–C9 117°, N8–C9–O10 109°, C9–O10–C11 115°, O10–C11–C12 111°, O10–C11–O13 124°, C12–C11–O13 125°

C3=N8 Z: O2 and C9 on the same side

atom  x (Å)   y (Å)   z (Å)
C1    2.678   -1.097  1.908
O2    1.263   -1.039  1.773
C3    0.714   -0.822  0.543
C4    1.609   -0.884  -0.664
C5    0.884   -0.572  -1.941
C6    1.672   -0.048  -3.108
C7    0.734   0.858   -2.353
N8    -0.526  -0.604  0.437
C9    -1.292  -0.539  1.649
O10   -2.597  -0.047  1.346
C11   -2.666  1.284   1.147
C12   -4.050  1.689   0.734
O13   -1.734  2.033   1.292
H14   2.863   -1.296  2.957
H15   3.107   -1.899  1.309
H16   3.139   -0.148  1.636
H17   2.067   -1.876  -0.712
H18   2.432   -0.175  -0.536
H19   0.051   -1.221  -2.161
H20   2.733   0.101   -2.973
H21   1.383   -0.365  -4.098
H22   1.167   1.606   -1.705
H23   -0.187  1.153   -2.831
H24   -1.457  -1.531  2.065
H25   -0.828  0.106   2.393
H26   -4.097  2.768   0.639
H27   -4.771  1.342   1.470
H28   -4.293  1.218   -0.216